# Computed geometry (isolated molecules, Å, at the energy minimum)

17
C4H8O4S
O -1.1698 -0.5380 1.7386
H 2.1083 -0.0291 -1.6593
O 0.4704 0.5412 0.2766
O -0.0851 1.5879 2.3862
O -1.1848 -0.6767 -1.5529
H 2.8859 -0.4180 -0.1168
S -0.6514 0.7459 1.3935
H -0.0994 -2.3669 -1.4193
C 0.7742 -0.7884 -0.1551
H -1.3956 2.5816 0.1664
H 2.3978 -1.7188 -1.2115
H -2.6552 1.8715 1.2130
H 0.8003 -1.4577 0.7061
C -0.2650 -1.3176 -1.1163
C 2.1309 -0.7341 -0.8309
C -1.8569 1.6597 0.5066
H -2.2046 1.0573 -0.3249
SMILES: C[C@H](C=O)OS(C)(=O)=O

19
C4H10O4S
S 0.1260 -0.4120 -1.5303
H 1.6897 0.9958 -2.5536
H -0.1901 -2.0797 0.8301
H -0.5986 1.6035 2.6527
O 0.0391 -1.8209 -1.2954
O 0.5111 0.3077 -0.1871
C 1.5964 -0.0769 -2.4225
C -0.5644 0.6368 0.7543
H 1.4878 -0.5765 -3.3813
H -1.2093 1.3636 0.2585
H 0.7482 0.4762 2.4332
H -1.9745 -0.9187 0.2509
H 2.4361 -0.4872 -1.8710
O -0.5832 -1.6515 1.5982
C -1.3800 -0.5998 1.1088
H 0.7750 2.0642 1.6389
H -2.0693 -0.3132 1.9036
C 0.1417 1.2347 1.9444
O -0.9817 0.2540 -2.1325
SMILES: C[C@H](CO)OS(C)(=O)=O